Electron affinities of radicals, calculated (gas phase, 298.15 K, ±0.5 kcal/mol)

radical,anion,electron affinity (kcal/mol)
[NH]c1nc(Cl)ns1,[NH-]c1nc(Cl)ns1,71.0
COc1cccc2ccc([O])cc12,COc1cccc2ccc([O-])cc12,52.8
C[Si](C)(C)[CH]C(=O)CO,C[Si](C)(C)[CH-]C(=O)CO,59.4
C[Si](C)(C)CC(=O)[CH]O,C[Si](C)(C)CC(=O)[CH-]O,34.7
[CH2]S(=O)(=O)c1cccc(S(=O)(=O)NCC#N)c1,[CH2-]S(=O)(=O)c1cccc(S(=O)(=O)NCC#N)c1,66.1
CS(=O)(=O)c1cccc(S(=O)(=O)[N]CC#N)c1,CS(=O)(=O)c1cccc(S(=O)(=O)[N-]CC#N)c1,98.0
CS(=O)(=O)c1cccc(S(=O)(=O)N[CH]C#N)c1,CS(=O)(=O)c1cccc(S(=O)(=O)N[CH-]C#N)c1,60.2
C=CN(COC)C([O])=O,C=CN(COC)C(=O)[O-],89.4
[CH2]C(=O)C=CN(C)CCl,[CH2-]C(=O)C=CN(C)CCl,45.7
CSC1CC[C](C(=O)O)CC1,CSC1CC[C-](C(=O)O)CC1,40.0
CSC1CCC(C([O])=O)CC1,CSC1CCC(C(=O)[O-])CC1,80.7
[CH2]C(=O)NC12CCCCC1CCN(C)CC2,[CH2-]C(=O)NC12CCCCC1CCN(C)CC2,39.2